# Conformers of C=CC[C@H](CN)CC1CC1 (calculated, isolated molecules, atoms numbered as in the SMILES, hydrogens last, machine-learned potential, ±0.4 kJ/mol)

| conformer | shape | ΔE (kJ/mol) |
| --- | --- | --- |
| 1 | C1-C2-C3-C4 122°; C2-C3-C4-C5 -68°; C3-C4-C5-N6 168°; C4-C5-N6-H19 171°; C3-C4-C7-C8 -70° | 0.00 |
| 2 | C1-C2-C3-C4 -109°; C2-C3-C4-C5 69°; C3-C4-C5-N6 62°; C4-C5-N6-H19 70°; C3-C4-C7-C8 -56° | 0.11 |
| 3 | C1-C2-C3-C4 112°; C2-C3-C4-C5 -178°; C3-C4-C5-N6 176°; C4-C5-N6-H19 178°; C3-C4-C7-C8 59° | 1.32 |
| 4 | C1-C2-C3-C4 -121°; C2-C3-C4-C5 -176°; C3-C4-C5-N6 173°; C4-C5-N6-H19 -56°; C3-C4-C7-C8 61° | 1.84 |
| 5 | C1-C2-C3-C4 -121°; C2-C3-C4-C5 -167°; C3-C4-C5-N6 -62°; C4-C5-N6-H19 -59°; C3-C4-C7-C8 -173° | 1.85 |